**Calculated geometry (isolated molecules, Å, at the energy minimum)**

N#CC/C(=C\c1ccc(N)cc1)C1CC1, C13H14N2:

29
N#CC/C(=C\c1ccc(N)cc1)C1CC1 C13H14N2
N 3.220 1.848 0.705
C 2.726 0.814 0.551
C 2.066 -0.479 0.350
C 0.842 -0.638 1.225
C -0.407 -0.532 0.748
C -0.811 -0.149 -0.613
C -0.209 0.900 -1.315
C -0.618 1.235 -2.598
C -1.650 0.533 -3.222
N -2.014 0.820 -4.537
C -2.275 -0.500 -2.519
C -1.867 -0.823 -1.235
C 1.144 -0.955 2.642
C 0.179 -0.665 3.752
C 1.417 0.175 3.610
H 2.787 -1.261 0.593
H 1.810 -0.570 -0.704
H -1.216 -0.772 1.429
H 0.566 1.489 -0.844
H -0.138 2.055 -3.116
H -1.793 1.755 -4.837
H -2.959 0.569 -4.774
H -3.084 -1.049 -2.984
H -2.368 -1.623 -0.706
H 1.773 -1.827 2.779
H -0.762 -0.203 3.498
H 0.134 -1.372 4.566
H 2.214 0.046 4.326
H 1.294 1.178 3.231

Rotational constants (GHz): 1.206, 0.320, 0.268

C=C(CO/C=C/C(C)=O)[Si](C)(C)C, C10H18O2Si:

31
C=C(CO/C=C/C(C)=O)[Si](C)(C)C C10H18O2Si
C 0.022 -2.564 -0.050
C -0.331 -1.410 0.529
C -1.733 -0.898 0.323
O -1.787 0.522 0.133
C -1.398 0.999 -1.059
C -0.947 0.311 -2.121
C -0.561 0.973 -3.374
C -0.663 2.477 -3.486
O -0.156 0.309 -4.311
Si 0.835 -0.474 1.672
C 1.478 1.072 0.845
C 2.273 -1.587 2.094
C -0.112 -0.016 3.215
H -0.651 -3.101 -0.711
H 0.992 -3.014 0.116
H -2.228 -1.397 -0.514
H -2.325 -1.058 1.223
H -1.495 2.076 -1.079
H -0.822 -0.760 -2.108
H -1.688 2.810 -3.324
H -0.341 2.770 -4.480
H -0.032 2.962 -2.742
H 0.684 1.804 0.699
H 2.252 1.533 1.462
H 1.914 0.846 -0.129
H 2.950 -1.073 2.778
H 1.942 -2.507 2.578
H 2.848 -1.858 1.207
H 0.524 0.536 3.910
H -0.482 -0.901 3.734
H -0.965 0.618 2.971

Rotational constants (GHz): 1.110, 0.363, 0.359

C=C(CO/C=C\C(C)=O)[Si](C)(C)C, C10H18O2Si:

31
C=C(CO/C=C\C(C)=O)[Si](C)(C)C C10H18O2Si
C 1.113 -2.126 1.800
C 0.318 -1.461 0.952
C -0.978 -0.898 1.466
O -1.158 0.475 1.086
C -0.378 1.346 1.756
C -0.327 2.664 1.508
C -1.056 3.430 0.482
C -2.003 2.726 -0.455
O -0.879 4.634 0.403
Si 0.741 -1.245 -0.872
C -0.847 -1.393 -1.843
C 1.937 -2.589 -1.368
C 1.524 0.423 -1.163
H 2.034 -2.592 1.474
H 0.861 -2.238 2.850
H -1.827 -1.411 1.017
H -1.052 -0.987 2.553
H 0.233 0.914 2.541
H 0.331 3.253 2.131
H -2.437 3.461 -1.126
H -2.782 2.213 0.107
H -1.475 1.962 -1.024
H -1.312 -2.370 -1.701
H -0.660 -1.266 -2.911
H -1.564 -0.629 -1.538
H 2.873 -2.523 -0.813
H 1.514 -3.580 -1.201
H 2.180 -2.502 -2.428
H 0.869 1.238 -0.856
H 2.455 0.519 -0.604
H 1.754 0.554 -2.222

Rotational constants (GHz): 1.120, 0.393, 0.354

C[C@@H](C(N)=O)[C@]12CCN[C@@H]1CC[C@@H]([C@H](C)S(N)(=O)=O)C2, C13H25N3O3S:

45
C[C@@H](C(N)=O)[C@]12CCN[C@@H]1CC[C@@H]([C@H](C)S(N)(=O)=O)C2 C13H25N3O3S
C 2.157 0.742 -1.646
C 1.862 -0.315 -0.576
C 3.191 -1.001 -0.275
N 3.235 -2.340 -0.555
O 4.192 -0.383 0.039
C 1.142 0.287 0.665
C 2.125 1.032 1.584
C 2.623 -0.048 2.578
N 1.893 -1.278 2.197
C 0.646 -0.786 1.640
C -0.315 -1.776 1.019
C -1.527 -0.993 0.497
C -1.129 0.167 -0.427
C -2.321 1.007 -0.917
C -3.232 1.568 0.164
S -3.282 0.071 -2.101
N -4.206 1.239 -2.812
O -4.176 -0.801 -1.401
O -2.381 -0.436 -3.090
C -0.090 1.086 0.237
H 2.712 1.576 -1.221
H 2.765 0.309 -2.439
H 1.240 1.116 -2.097
H 1.212 -1.064 -1.028
H 4.066 -2.805 -0.228
H 2.382 -2.860 -0.457
H 2.952 1.482 1.042
H 1.590 1.819 2.116
H 2.390 0.253 3.604
H 3.694 -0.210 2.494
H 1.742 -1.876 2.998
H 0.067 -0.239 2.409
H 0.160 -2.338 0.213
H -0.646 -2.507 1.760
H -2.216 -1.662 -0.018
H -2.067 -0.591 1.360
H -0.675 -0.255 -1.326
H -1.922 1.824 -1.525
H -3.741 0.770 0.699
H -2.647 2.151 0.873
H -3.982 2.224 -0.272
H -5.188 1.031 -2.702
H -3.946 1.363 -3.780
H 0.171 1.907 -0.433
H -0.520 1.538 1.136

Rotational constants (GHz): 0.659, 0.177, 0.167